**Reaction enthalpies from bond strengths (calculated, isolated molecules, 298.15 K, bond dissociation enthalpies in kJ/mol, machine-learned potential, ±3 kJ/mol)**

C#Cc1c(C(=O)OC(=O)OC)ccc(NC(=O)O)c1C + ammonia, N → methylamine, CN + C#Cc1c(C(=O)OC(=O)O)ccc(NC(=O)O)c1C: ΔH -5 kJ/mol
  broken: C-O in C#Cc1c(C(=O)OC(=O)OC)ccc(NC(=O)O)c1C 368, N-H in ammonia, N 449
  formed: C-N in methylamine, CN 352, O-H in C#Cc1c(C(=O)OC(=O)O)ccc(NC(=O)O)c1C 470